Geometry and vibrations, computed (gas phase, Å, at the energy minimum):

O=C(N[C@@H]1C[C@H]2CCC[C@H]2N1)c1ccnnc1, C12H16N4O

Vibrational wavenumbers, cm⁻¹: 27, 32, 53, 65, 115, 133, 173, 218, 229, 284, 316, 369, 377, 397, 412, 437, 481, 530, 572, 589, 667, 706, 720, 728, 761, 779, 812, 824, 857, 874, 888, 896, 913, 925, 947, 973, 975, 987, 992, 1005, 1028, 1035, 1064, 1068, 1071, 1120, 1123, 1154, 1166, 1173, 1178, 1202, 1219, 1243, 1269, 1285, 1294, 1308, 1318, 1321, 1334, 1348, 1363, 1367, 1382, 1390, 1400, 1449, 1475, 1484, 1492, 1498, 1509, 1535, 1594, 1632, 1728, 3007, 3042, 3043, 3055, 3063, 3069, 3094, 3107, 3107, 3114, 3117, 3185, 3202, 3212, 3557, 3638
Zero-point energy: 731 kJ/mol
Entropy at 298.15 K (vibrations below 60 cm^-1 counted as 60): 502.2 J/(mol K)
Rotational constants (GHz): 1.284, 0.212, 0.205

33
C12H16N4O
H 1.421 -4.776 -0.417
H -2.646 3.091 -1.863
N -1.670 4.884 -1.687
C -0.810 -0.572 1.008
O -2.602 1.089 -0.304
H 0.536 -0.818 -1.520
H 2.242 -3.145 1.549
H 2.930 -2.880 -0.050
H 0.651 5.710 0.428
C 0.450 -1.140 1.638
H -0.407 -3.365 -1.785
N -0.972 -1.425 -0.138
H 0.338 3.357 1.205
C -1.880 3.625 -1.318
H 0.151 -3.998 0.530
C -0.065 5.056 -0.051
C 0.341 -1.589 -0.768
C 0.516 -2.996 -1.339
C -1.524 1.561 0.025
C 0.992 -3.814 -0.141
H -1.695 -0.623 1.639
N -0.585 0.849 0.687
H 0.925 -0.451 2.336
C 2.000 -2.874 0.521
H 2.076 -0.709 0.258
C -0.236 3.739 0.372
N -0.751 5.609 -1.045
H 0.182 -2.043 2.183
H 1.290 -2.987 -2.110
C 1.336 -1.491 0.427
H -1.692 -1.089 -0.762
H 0.339 1.231 0.784
C -1.180 2.985 -0.291

C[C@@H](N)C(=O)OCC=O, C5H9NO3

Vibrational wavenumbers, cm⁻¹: 35, 66, 94, 149, 210, 212, 220, 273, 315, 355, 379, 483, 652, 724, 756, 784, 865, 876, 913, 942, 1024, 1082, 1101, 1118, 1182, 1213, 1288, 1299, 1356, 1393, 1404, 1407, 1422, 1459, 1498, 1504, 1674, 1794, 1810, 2939, 3050, 3060, 3074, 3118, 3131, 3154, 3499, 3579
Zero-point energy: 382 kJ/mol
Entropy at 298.15 K (vibrations below 60 cm^-1 counted as 60): 412.6 J/(mol K)
Rotational constants (GHz): 3.030, 1.077, 0.974

18
C5H9NO3
O 0.797 1.301 -0.538
H -2.121 0.339 0.252
O -0.271 -0.597 -1.101
C 0.796 -0.874 -1.986
H 0.115 -0.048 2.289
C -1.176 0.641 0.706
N -1.318 1.984 1.230
H -1.613 -0.278 2.591
C -0.103 0.524 -0.361
C 2.005 -1.406 -1.256
H 2.863 -1.649 -1.909
H 0.438 -1.633 -2.681
H -0.425 2.293 1.596
H -1.548 2.629 0.485
H 1.090 0.013 -2.548
H -0.746 -1.344 1.463
O 2.052 -1.569 -0.066
C -0.835 -0.327 1.834